## Calculated conformers (gas phase, atoms numbered as in the SMILES, hydrogens last, from a machine-learned potential, ±0.004 eV)

### O=C[C@H](O)/C=C\F

conformer: shape | ΔE (eV)
1: O1-C2-C3-O4 0°; C2-C3-O4-H10 3°; C2-C3-C5-C6 -98°; hydrogen bond O4-H···O1 2.04 Å | 0.000
2: O1-C2-C3-O4 -1°; C2-C3-O4-H10 3°; C2-C3-C5-C6 -89°; hydrogen bond O4-H···O1 2.04 Å | 0.000
3: O1-C2-C3-O4 1°; C2-C3-O4-H10 -3°; C2-C3-C5-C6 9°; hydrogen bond O4-H···O1 2.02 Å | 0.082

### CC[C@]12C[C@H](C(=O)OC)CSCC[C@H]1[C@H](P(C)C)[C@H](N)C2

1: C1-C2-C3-C4 65°; C4-C5-C6-O7 -38°; C5-C6-O8-C9 177°; C14-C15-P16-C17 87°; C15-C19-N20-H48 61° | 0.000
2: C1-C2-C3-C4 67°; C4-C5-C6-O7 -33°; C5-C6-O8-C9 177°; C14-C15-P16-C17 -173°; C15-C19-N20-H48 65° | 0.034
3: C1-C2-C3-C4 -54°; C4-C5-C6-O7 -34°; C5-C6-O8-C9 177°; C14-C15-P16-C17 -162°; C15-C19-N20-H48 -51° | 0.151
4: C1-C2-C3-C4 -174°; C4-C5-C6-O7 -33°; C5-C6-O8-C9 177°; C14-C15-P16-C17 -59°; C15-C19-N20-H48 67° | 0.177
5: C1-C2-C3-C4 -54°; C4-C5-C6-O7 -137°; C5-C6-O8-C9 179°; C14-C15-P16-C17 -159°; C15-C19-N20-H48 78° | 0.210

### CC[C@]12C[C@H](C(=O)OC)CSCC[C@@H]1[C@H](P(C)C)[C@@H](N)C2

1: C1-C2-C3-C4 -58°; C4-C5-C6-O7 92°; C5-C6-O8-C9 177°; C14-C15-P16-C17 173°; C15-C19-N20-H48 171° | 0.000
2: C1-C2-C3-C4 42°; C4-C5-C6-O7 -108°; C5-C6-O8-C9 -178°; C14-C15-P16-C17 -105°; C15-C19-N20-H48 174° | 0.151
3: C1-C2-C3-C4 74°; C4-C5-C6-O7 -96°; C5-C6-O8-C9 -176°; C14-C15-P16-C17 79°; C15-C19-N20-H48 173° | 0.185
4: C1-C2-C3-C4 -63°; C4-C5-C6-O7 -25°; C5-C6-O8-C9 177°; C14-C15-P16-C17 -178°; C15-C19-N20-H48 -74° | 0.213
5: C1-C2-C3-C4 73°; C4-C5-C6-O7 -41°; C5-C6-O8-C9 178°; C14-C15-P16-C17 179°; C15-C19-N20-H48 57° | 0.221

### CC[C@]12C[C@H](C(=O)OC)CSCC[C@@H]1[C@@H](P(C)C)[C@@H](N)C2

1: C1-C2-C3-C4 -66°; C4-C5-C6-O7 -96°; C5-C6-O8-C9 -176°; C14-C15-P16-C17 76°; C15-C19-N20-H48 168° | 0.000
2: C1-C2-C3-C4 -57°; C4-C5-C6-O7 104°; C5-C6-O8-C9 179°; C14-C15-P16-C17 167°; C15-C19-N20-H48 -60° | 0.033
3: C1-C2-C3-C4 -57°; C4-C5-C6-O7 -98°; C5-C6-O8-C9 -177°; C14-C15-P16-C17 54°; C15-C19-N20-H48 176° | 0.052
4: C1-C2-C3-C4 -170°; C4-C5-C6-O7 -95°; C5-C6-O8-C9 -176°; C14-C15-P16-C17 -90°; C15-C19-N20-H48 -73° | 0.080
5: C1-C2-C3-C4 -57°; C4-C5-C6-O7 -37°; C5-C6-O8-C9 176°; C14-C15-P16-C17 -90°; C15-C19-N20-H48 53° | 0.105

### c1ccc2c(c1)N[C@H]1CCCC[C@@H]21

1: N7 on C8 axial; C4 on C13 equatorial | 0.000
2: N7 on C8 axial; C4 on C13 equatorial | 0.130

### COc1cncc(/N=C/[C@H]2CC[C@H]3CCCCNC[C@@H]32)n1

1: C1-O2-C3-C4 -180°; C6-C7-N8-C9 165°; N8-C9-C10-C11 136° | 0.000
2: C1-O2-C3-C4 -180°; C6-C7-N8-C9 161°; N8-C9-C10-C11 128° | 0.054
3: C1-O2-C3-C4 179°; C6-C7-N8-C9 -178°; N8-C9-C10-C11 -7° | 0.097
4: C1-O2-C3-C4 -180°; C6-C7-N8-C9 -160°; N8-C9-C10-C11 -119° | 0.105
5: C1-O2-C3-C4 -180°; C6-C7-N8-C9 -164°; N8-C9-C10-C11 132° | 0.106